Distorted molecules: calculated positions (Å) and forces (kcal/mol/Å, ±0.2); atoms in the order of the SMILES, hydrogens last

NCC[C@H](O)[C@@H](O)S

Energy above the relaxed shape: 8.9 kcal/mol

atom	x (Å)	y (Å)	z (Å)	Fx (kcal/mol/Å)	Fy (kcal/mol/Å)	Fz (kcal/mol/Å)
N1	-0.209	1.864	1.432	42.5	47.9	39.9
C2	-1.275	1.336	0.667	-41.4	2.8	-33.1
C3	-0.774	0.506	-0.518	67.0	5.9	59.4
C4	0.001	-0.748	-0.015	-36.7	-2.2	-50.7
O5	1.092	-0.466	0.752	33.5	5.7	15.2
C6	0.522	-1.551	-1.263	-22.3	10.6	27.0
O7	1.484	-0.790	-1.907	0.7	-2.1	-17.6
S8	1.071	-3.193	-0.705	-4.9	-11.4	-17.8
H9	0.305	2.587	0.896	-10.7	-15.4	10.4
H10	-0.502	2.347	2.324	5.3	-21.1	-34.8
H11	-1.937	2.126	0.258	1.8	-6.2	5.1
H12	-1.884	0.723	1.320	-3.9	-5.4	1.9
H13	-0.100	1.090	-1.126	8.1	8.7	-3.3
H14	-1.528	0.223	-1.138	-55.8	-21.3	-35.6
H15	-0.718	-1.347	0.534	-4.0	-10.0	2.4
H16	0.914	0.352	1.236	-2.5	5.7	5.5
H17	-0.319	-1.713	-1.963	13.0	-1.1	7.3
H18	2.116	-0.515	-1.246	4.9	1.6	8.4
H19	1.686	-2.792	0.388	5.2	7.5	10.6

Bond to hydrogen, length, relaxed length, force on H away from its neighbour:
N1–H9 1.036 1.012 -21.4
N1–H10 1.056 1.011 -40.5
C2–H11 1.109 1.094 -7.4
C2–H12 1.083 1.091 6.4
C3–H13 1.079 1.091 11.6
C3–H14 1.016 1.092 69.0
C4–H15 1.085 1.096 9.4
O5–H16 0.967 0.974 8.0
C6–H17 1.106 1.090 -14.3
O7–H18 0.955 0.965 9.5
S8–H19 1.317 1.339 13.5

C#CC/C=C\[C@H]1C[C@@H]1C=O

Energy above the relaxed shape: 8.1 kcal/mol

atom	x (Å)	y (Å)	z (Å)	Fx (kcal/mol/Å)	Fy (kcal/mol/Å)	Fz (kcal/mol/Å)
C1	0.579	1.076	-4.223	-1.0	2.1	-6.2
C2	0.894	0.737	-3.116	5.2	2.7	8.5
C3	1.288	0.331	-1.773	-11.6	-10.2	9.7
C4	0.556	-0.935	-1.360	-5.0	14.3	15.7
C5	-0.195	-1.062	-0.251	-3.8	-15.5	-17.5
C6	-0.512	-0.026	0.746	35.5	-24.6	-18.6
C7	-1.713	-0.097	1.517	-30.8	-39.5	5.8
C8	-0.444	-0.473	2.212	6.6	-14.9	6.9
C9	0.097	0.524	3.137	38.9	-112.5	44.2
O10	-0.096	1.661	3.096	-23.2	120.1	-14.1
H11	0.330	1.397	-5.197	-2.4	0.7	-4.8
H12	2.346	0.126	-1.746	11.5	-1.1	-3.7
H13	1.131	1.137	-1.050	-3.0	-2.2	-5.4
H14	0.649	-1.774	-2.030	1.2	-2.5	-1.1
H15	-0.676	-2.045	-0.099	5.7	13.4	1.3
H16	-0.098	0.938	0.602	5.8	17.6	-3.6
H17	-2.398	-0.916	1.344	0.8	0.4	-3.5
H18	-2.171	0.795	1.782	-14.5	33.8	14.7
H19	-0.230	-1.532	2.449	-5.1	19.1	-8.3
H20	0.737	0.125	4.002	-10.7	-1.3	-19.8

Bond to hydrogen, length, relaxed length, force on H away from its neighbour:
C1–H11 1.055 1.060 5.2
C3–H12 1.078 1.093 11.4
C3–H13 1.094 1.089 -4.8
C4–H14 1.078 1.084 2.7
C5–H15 1.105 1.086 -14.2
C6–H16 1.059 1.080 18.8
C7–H17 1.082 1.080 -0.2
C7–H18 1.037 1.080 39.2
C8–H19 1.106 1.080 -21.1
C9–H20 1.148 1.102 -20.4

COC[C@H](COC(F)(F)F)OC(C)=O

Energy above the relaxed shape: 37.0 kcal/mol

atom	x (Å)	y (Å)	z (Å)	Fx (kcal/mol/Å)	Fy (kcal/mol/Å)	Fz (kcal/mol/Å)
C1	-2.417	-1.430	2.309	-0.4	-0.3	0.4
O2	-1.733	-1.343	1.078	0.3	-0.6	-0.4
C3	-1.293	-0.034	0.823	-0.8	0.6	0.6
C4	-0.543	-0.064	-0.492	0.2	2.2	1.6
C5	0.650	-0.987	-0.467	-2.9	-4.1	-6.9
O6	1.500	-0.563	0.615	32.4	1.2	25.8
C7	2.629	-1.262	0.750	19.1	15.0	30.1
F8	2.407	-2.562	0.977	14.8	27.3	13.1
F9	3.504	-0.623	2.084	-64.5	-47.0	-98.0
F10	3.411	-1.194	-0.334	-0.5	6.5	33.2
O11	-0.147	1.291	-0.735	-0.2	-1.7	1.0
C12	0.122	1.607	-2.020	-0.1	1.3	-1.6
C13	0.515	3.048	-2.141	-0.6	-0.3	0.4
O14	0.043	0.819	-2.926	0.3	-0.5	0.5
H15	-2.719	-2.465	2.438	0.2	0.6	0.0
H16	-3.305	-0.791	2.310	0.4	-0.2	0.0
H17	-1.768	-1.135	3.139	-0.1	-0.1	-0.3
H18	-0.635	0.322	1.622	0.1	0.2	-0.1
H19	-2.139	0.657	0.738	0.5	-0.1	-0.1
H20	-1.202	-0.401	-1.291	0.6	-0.6	-0.2
H21	1.194	-0.928	-1.407	0.2	0.4	0.7
H22	0.310	-2.004	-0.287	0.1	0.3	0.6
H23	1.364	3.249	-1.492	0.1	0.1	0.1
H24	-0.310	3.677	-1.812	0.6	-0.3	-0.2
H25	0.765	3.267	-3.171	0.0	0.1	-0.2

Bond to hydrogen, length, relaxed length, force on H away from its neighbour:
C1–H15 1.086 1.086 -0.6
C1–H16 1.094 1.094 -0.4
C1–H17 1.094 1.094 -0.3
C3–H18 1.095 1.095 0.1
C3–H19 1.096 1.096 -0.4
C4–H20 1.089 1.089 0.0
C5–H21 1.088 1.088 -0.5
C5–H22 1.087 1.087 -0.2
C13–H23 1.087 1.087 0.2
C13–H24 1.088 1.088 -0.7
C13–H25 1.082 1.082 0.2

CN(C)[C@H](O)[C@H](O)COC(F)(F)F

Energy above the relaxed shape: 49.3 kcal/mol

atom	x (Å)	y (Å)	z (Å)	Fx (kcal/mol/Å)	Fy (kcal/mol/Å)	Fz (kcal/mol/Å)
C1	-2.550	1.672	-0.169	28.2	-132.4	62.2
N2	-1.141	1.394	-0.516	-15.4	107.4	10.6
C3	-0.416	2.693	-0.053	77.7	-98.0	-46.8
C4	-0.630	0.236	0.037	81.0	-2.0	9.7
O5	-0.396	0.359	1.456	-32.5	24.8	-37.6
C6	0.766	-0.117	-0.812	-22.7	47.5	171.1
O7	0.557	0.221	-2.028	53.8	-49.8	-127.0
C8	1.178	-1.534	-0.568	-65.3	-17.4	9.3
O9	1.335	-1.810	0.889	5.5	0.0	-30.9
C10	1.814	-3.045	1.132	9.1	6.5	48.0
F11	1.898	-3.174	2.574	-2.5	3.9	-86.4
F12	1.063	-4.014	0.645	-11.5	-2.7	12.5
F13	3.010	-3.241	0.580	2.7	4.8	17.9
H14	-2.700	1.692	0.937	5.0	13.9	-14.5
H15	-2.930	2.453	-0.645	-31.4	78.0	-45.3
H16	-3.097	0.745	-0.436	-2.1	13.2	-5.2
H17	0.680	2.585	-0.435	-38.4	4.4	20.1
H18	-0.760	3.506	-0.566	-33.4	44.1	-25.9
H19	-0.388	2.792	0.987	-5.5	3.9	34.3
H20	-1.262	-0.537	-0.266	-34.1	-36.8	4.5
H21	0.120	-0.374	1.697	24.1	-34.2	15.4
H22	1.500	0.579	-0.331	0.7	-14.9	-0.1
H23	-0.132	0.806	-2.156	-56.2	44.2	5.4
H24	0.389	-2.200	-0.980	4.8	6.2	12.7
H25	1.995	-1.733	-1.160	58.6	-14.3	-13.9

Bond to hydrogen, length, relaxed length, force on H away from its neighbour:
C1–H14 1.116 1.095 -14.8
C1–H15 0.990 1.088 95.3
C1–H16 1.109 1.088 -8.7
C3–H17 1.166 1.089 -43.1
C3–H18 1.021 1.088 59.4
C3–H19 1.045 1.093 34.4
C4–H20 1.043 1.098 46.6
O5–H21 0.928 0.962 44.4
C6–H22 1.120 1.095 -8.8
O7–H23 0.913 0.969 70.0
C8–H24 1.112 1.089 -11.8
C8–H25 1.028 1.087 57.3